Effects of one substituent, calculated (gas phase, 298.15 K, ±2 kJ/mol)

**Bond dissociation enthalpy**

substituent	molecule	product	bond dissociation enthalpy (kJ/mol)
carboxy	CC(=O)COc1cccc(C(=O)O)c1	CC(=O)COc1[c]ccc(C(=O)O)c1 + [H]	473
ethynyl	C#Cc1cccc(OCC(C)=O)c1	C#Cc1cc[c]c(OCC(C)=O)c1 + [H]	473
ethyl	CCc1cccc(OCC(C)=O)c1	CCc1cc[c]c(OCC(C)=O)c1 + [H]	474
trifluoromethyl	CC(=O)COc1cccc(C(F)(F)F)c1	CC(=O)COc1[c]ccc(C(F)(F)F)c1 + [H]	474
cyclopropyl	CC(=O)COc1cccc(C2CC2)c1	CC(=O)COc1[c]ccc(C2CC2)c1 + [H]	474
nitro	CC(=O)COc1cccc([N+](=O)[O-])c1	CC(=O)COc1[c]ccc([N+](=O)[O-])c1 + [H]	475
methylthio	CSc1cccc(OCC(C)=O)c1	CSc1cc[c]c(OCC(C)=O)c1 + [H]	476
methoxy	COc1cccc(OCC(C)=O)c1	COc1cc[c]c(OCC(C)=O)c1 + [H]	476

substituent	molecule	product	bond dissociation enthalpy (kJ/mol)
vinyl	C=CCNC(=O)NCC	C=CCNC(=O)[N]CC + [H]	424
ethynyl	C#CCNC(=O)NCC	C#CCNC(=O)[N]CC + [H]	427
methoxycarbonyl	CCNC(=O)NCC(=O)OC	CC[N]C(=O)NCC(=O)OC + [H]	427
formyl	CCNC(=O)NCC=O	CC[N]C(=O)NCC=O + [H]	428
trifluoromethyl	CCNC(=O)NCC(F)(F)F	CC[N]C(=O)NCC(F)(F)F + [H]	431
chloro	CCNC(=O)NCCl	CC[N]C(=O)NCCl + [H]	432
methylsulfonyl	CCNC(=O)NCS(C)(=O)=O	CC[N]C(=O)NCS(C)(=O)=O + [H]	435
nitro	CCNC(=O)NC[N+](=O)[O-]	CC[N]C(=O)NC[N+](=O)[O-] + [H]	436

**Proton affinity**

substituent	molecule	product	proton affinity (kJ/mol)
trifluoromethyl	COC(=O)OCC(F)(F)F	COC(=O)[OH+]CC(F)(F)F	702
bromo	COC(=O)OCBr	COC(=O)[OH+]CBr	713
difluoromethyl	COC(=O)OCC(F)F	COC(=O)[OH+]CC(F)F	724
mercapto	COC(=O)OCS	COC(=O)[OH+]CS	737
4-cyanophenyl	COC(=O)OCc1ccc(C#N)cc1	COC(=O)[OH+]Cc1ccc(C#N)cc1	739
methylthio	COC(=O)OCSC	COC(=O)[OH+]CSC	762
cyclobutyl	COC(=O)OCC1CCC1	COC(=O)[OH+]CC1CCC1	764
hydroxymethyl	COC(=O)OCCO	COC(=O)[OH+]CCO	774